Geometry of C#C[C@@H]1C[C@@H]2CC[C@@H](C#N)C[C@]2([C@@H](O)[C@H]2CCCCOC2)[C@H](F)C1, C20H28FNO2 (computed, isolated molecules, Å, at the energy minimum):

52
C#C[C@@H]1C[C@@H]2CC[C@@H](C#N)C[C@]2([C@@H](O)[C@H]2CCCCOC2)[C@H](F)C1
C 0.2861 0.0608 -1.2383
H -2.9685 1.1355 4.7826
C 1.3411 -0.9768 -0.7057
H 0.2421 1.8306 -2.4641
C -2.4400 1.2899 3.8385
H 0.7363 -2.3537 -3.0680
H -4.1694 0.5334 2.7952
H 1.3776 -0.8321 0.3789
C -0.9680 0.0509 1.0681
C -0.4662 0.4842 2.4566
H -1.8721 -0.7837 3.5228
H -1.7352 -2.2381 -2.9806
C 5.7046 1.2535 -1.4571
C 2.2085 1.7535 -1.6099
H 0.6985 1.2441 0.4739
C -1.1309 -2.0106 -2.1009
H 2.7275 2.2088 -2.4519
H -2.9677 -0.6180 1.5116
C -1.9029 -2.5015 -0.9520
C -1.3947 0.1931 3.6367
H 0.0626 -3.8050 -2.3208
O -2.9407 1.4503 1.4322
H -0.7930 0.1334 4.5446
C 3.1466 0.7703 -0.8759
H 1.9048 2.5622 -0.9458
O -0.9706 1.9690 -0.4706
H -1.8081 0.0352 -1.7942
C -2.4840 0.1853 0.9551
C -3.4866 1.3878 2.7432
C -0.2099 0.8617 -0.0091
F 1.3534 0.4146 -3.3464
H -4.0748 2.2958 2.8665
C 4.5498 1.0374 -1.1853
H 1.9391 -3.0276 -0.9426
C 0.2123 -2.7338 -2.1885
C 0.9722 1.0820 -2.1637
H -0.7171 -0.2335 -3.1173
H 0.4342 -2.8430 -0.0766
C -0.9006 -0.4934 -2.0773
C 1.0069 -2.4612 -0.9254
N -2.5041 -2.8937 -0.0446
H 2.8860 -0.8848 -2.2445
H 0.5034 0.0087 2.6216
H -1.9190 2.2471 3.9197
H 3.4491 -1.3426 -0.6433
H -0.2738 1.5611 2.4388
H -2.8140 0.1031 -0.0770
H -0.7485 -1.0109 0.9428
H -1.5912 2.2279 0.2223
H 3.0202 0.9078 0.2025
H 6.7206 1.4463 -1.6954
C 2.7677 -0.6817 -1.1809

Rotational constants (GHz): 0.356, 0.179, 0.148